Geometry (computed, isolated molecules, Å, at the energy minimum)

20
C7H12S
H -1.4330 -1.7250 1.4496
C 0.1193 1.3195 -2.1643
H -0.9691 2.7251 -3.3579
C 0.6002 -1.1873 0.8324
H -1.1333 2.9699 -1.6177
H -0.9672 0.8882 -0.4065
S 0.3001 -1.1119 -0.9690
H 2.1111 -2.7130 0.5516
H 1.4182 -2.6511 2.1810
C -0.4384 2.6855 -2.4057
H 0.3572 3.4296 -2.4518
H 0.4880 -3.3449 0.8492
H -0.1548 0.8614 2.4961
H -1.8401 0.2077 2.8859
H 1.3198 -0.4059 1.0793
C 1.1947 -2.5601 1.1191
C -0.6701 -0.9650 1.5823
C -0.9028 0.0908 2.3617
C -0.2481 0.5432 -1.1419
H 0.8483 0.9432 -2.8734

Structure: C=C[C@@H](C)S/C=C/C

18
C7H9NS
C 1.1143 -2.9176 -2.4240
H 1.4774 2.0233 -0.6060
N 1.7206 -3.1002 -3.3951
C 0.2377 -1.4718 -0.7130
C -0.8894 1.0053 2.3277
S -0.6990 -1.1248 0.7016
H -1.5508 1.5951 -0.3285
H -0.5820 2.0107 2.6088
H -0.6554 0.3252 3.1450
H 0.1425 2.7691 -1.6435
H 0.9077 0.5742 1.2159
C 0.3695 -2.7056 -1.2272
C -0.1694 0.5930 1.0500
H -1.9684 1.0063 2.1754
H -0.0797 -3.5726 -0.7641
H 0.6989 -0.6223 -1.2026
C 0.4219 2.1250 -0.8229
C -0.4965 1.4878 -0.0973

Structure: C=C[C@@H](C)S/C=C/C#N